# Calculated isomers of C12H17N5O3 (isolated molecules, 298.15 K, machine-learned potential, ±4 kJ/mol)

isomer: relative enthalpy (kJ/mol)
- COC(=O)NCC1(O[C@H]2CCNc3ncnnc32)CC1: 0
- CN(c1nncn1[C@H](O)c1cocn1)C1CCOCC1: 35
- COC(=O)Oc1cnnc(/N=N/C2CCCCCC2)n1: 104
- C=C[C@H]1CC[C@](N)(C#Cc2onnc2O)[C@]1(NN)OC: 391